# Vibrations, calculated (gas phase, harmonic)

## NNc1nnsc1C(=O)Nc1ccccc1C(N)=O, C10H10N6O2S

Harmonic vibrations (cm^-1): 17, 38, 54, 67, 91, 113, 134, 151, 166, 199, 207, 249, 258, 297, 305, 346, 361, 404, 416, 428, 478, 507, 524, 544, 569, 576, 605, 634, 658, 703, 716, 734, 753, 771, 773, 787, 815, 825, 864, 895, 900, 956, 975, 1011, 1062, 1070, 1091, 1114, 1134, 1172, 1184, 1209, 1256, 1274, 1298, 1320, 1339, 1355, 1400, 1416, 1446, 1488, 1506, 1579, 1602, 1621, 1641, 1655, 1700, 1707, 1728, 3188, 3196, 3214, 3260, 3409, 3472, 3555, 3603, 3606, 3742
Zero-point energy: 559.2 kJ/mol
Entropy at 298.15 K (vibrations below 60 cm^-1 counted as 60): 556.9 J/(mol K)
Rotational constants (GHz): 0.673, 0.201, 0.156

## NNc1nnsc1NC(=O)COC[C@@H](Cl)NC(=O)CCl, C8H12Cl2N6O3S

Harmonic vibrations (cm^-1): 12, 25, 36, 41, 55, 67, 76, 85, 90, 112, 125, 128, 143, 201, 205, 234, 243, 275, 301, 339, 369, 382, 389, 434, 462, 474, 542, 553, 569, 600, 603, 622, 640, 650, 672, 714, 717, 748, 780, 784, 802, 867, 938, 960, 971, 988, 1004, 1029, 1050, 1074, 1102, 1151, 1166, 1197, 1204, 1249, 1255, 1256, 1273, 1277, 1290, 1296, 1299, 1328, 1364, 1372, 1384, 1440, 1460, 1494, 1508, 1517, 1533, 1551, 1625, 1680, 1743, 1762, 3008, 3022, 3067, 3074, 3109, 3148, 3176, 3455, 3518, 3525, 3576, 3605
Zero-point energy: 611.5 kJ/mol
Entropy at 298.15 K (vibrations below 60 cm^-1 counted as 60): 639.8 J/(mol K)
Rotational constants (GHz): 0.390, 0.155, 0.128

## NNc1nsc(OC(F)(F)F)c1/N=C\c1nccn1/C=N\O, C9H8F3N7O2S

Harmonic vibrations (cm^-1): 10, 18, 27, 48, 49, 61, 81, 101, 128, 133, 165, 188, 204, 213, 243, 249, 297, 314, 323, 329, 376, 423, 444, 485, 514, 535, 545, 560, 574, 589, 595, 629, 631, 633, 666, 699, 713, 742, 763, 774, 835, 872, 882, 889, 892, 925, 932, 949, 967, 972, 1011, 1086, 1135, 1145, 1189, 1224, 1230, 1246, 1270, 1296, 1306, 1346, 1358, 1366, 1396, 1415, 1432, 1453, 1504, 1517, 1544, 1565, 1627, 1675, 1706, 1726, 3126, 3232, 3267, 3334, 3458, 3549, 3594, 3838
Zero-point energy: 522.5 kJ/mol
Entropy at 298.15 K (vibrations below 60 cm^-1 counted as 60): 617.6 J/(mol K)
Rotational constants (GHz): 0.393, 0.190, 0.151

## NNc1nscc1[C@@H](NN)c1nncc(N)n1, C7H11N9S

Harmonic vibrations (cm^-1): 33, 42, 58, 84, 101, 111, 154, 159, 182, 198, 231, 233, 252, 278, 338, 345, 357, 405, 437, 462, 501, 503, 530, 576, 603, 664, 688, 726, 745, 747, 806, 810, 816, 833, 857, 877, 900, 958, 964, 992, 1004, 1015, 1076, 1116, 1133, 1155, 1166, 1181, 1221, 1252, 1294, 1302, 1351, 1355, 1402, 1410, 1421, 1468, 1481, 1522, 1559, 1591, 1599, 1606, 1663, 1680, 1705, 3089, 3181, 3231, 3422, 3454, 3508, 3537, 3545, 3563, 3614, 3751
Zero-point energy: 563.3 kJ/mol
Entropy at 298.15 K (vibrations below 60 cm^-1 counted as 60): 538.9 J/(mol K)
Rotational constants (GHz): 0.621, 0.305, 0.280